Bonds broken and formed, calculated (isolated molecules, 298.15 K, bond dissociation enthalpies in kJ/mol, machine-learned potential, ±3 kJ/mol):

CC(=O)OCOC(=O)c1cccc(S)c1 + hydrogen chloride (Cl) -> CC(=O)OCl + COC(=O)c1cccc(S)c1: ΔH 194.1 kJ/mol
  broken: O-C in CC(=O)OCOC(=O)c1cccc(S)c1 375.0, Cl-H in hydrogen chloride (Cl) 431.1
  formed: O-Cl in CC(=O)OCl 196.7, C-H in COC(=O)c1cccc(S)c1 415.3

CC(=O)OCOC(=O)c1ccccc1 + hydrogen ([H][H]) -> methane (C) + O=COCOC(=O)c1ccccc1: ΔH -20.1 kJ/mol
  broken: C-C in CC(=O)OCOC(=O)c1ccccc1 397.5, H-H in hydrogen ([H][H]) 435.4
  formed: C-H in methane (C) 438.0, C-H in O=COCOC(=O)c1ccccc1 415.0

CC(=O)Oc1cccc(C(=O)OCC(N)=O)c1 + hydrogen ([H][H]) -> acetamide (CC(N)=O) + CC(=O)Oc1cccc(C(=O)O)c1: ΔH -78.1 kJ/mol
  broken: C-O in CC(=O)Oc1cccc(C(=O)OCC(N)=O)c1 357.8, H-H in hydrogen ([H][H]) 435.4
  formed: C-H in acetamide (CC(N)=O) 412.2, O-H in CC(=O)Oc1cccc(C(=O)O)c1 459.1

CC(=O)Oc1cccc(C(=O)OCCO)c1 + ammonia (N) -> ethanolamine (NCCO) + CC(=O)Oc1cccc(C(=O)O)c1: ΔH 0.5 kJ/mol
  broken: C-O in CC(=O)Oc1cccc(C(=O)OCCO)c1 379.7, N-H in ammonia (N) 448.6
  formed: C-N in ethanolamine (NCCO) 368.7, O-H in CC(=O)Oc1cccc(C(=O)O)c1 459.1

CC(=O)Oc1cccc(C(=O)OCN(C)C)c1 + water (O) -> CC(=O)Oc1cccc(C(=O)O)c1 + CN(C)CO: ΔH 20.1 kJ/mol
  broken: C-O in CC(=O)Oc1cccc(C(=O)OCN(C)C)c1 421.3, O-H in water (O) 496.4
  formed: C-O in CC(=O)Oc1cccc(C(=O)O)c1 459.1, O-H in CN(C)CO 438.5

CC(=O)Oc1cccc(C(=O)OCN)c1 + methane (C) -> COCN + CC(=O)Oc1cccc(C=O)c1: ΔH 132.4 kJ/mol
  broken: O-C in CC(=O)Oc1cccc(C(=O)OCN)c1 424.3, C-H in methane (C) 438.0
  formed: O-C in COCN 348.2, C-H in CC(=O)Oc1cccc(C=O)c1 381.7

CC(=O)Oc1cccc(C(=O)OCO)c1 + chlorine (ClCl) -> hydrogen chloride (Cl) + O=C(CCl)Oc1cccc(C(=O)OCO)c1: ΔH -94.3 kJ/mol
  broken: H-C in CC(=O)Oc1cccc(C(=O)OCO)c1 412.6, Cl-Cl in chlorine (ClCl) 242.0
  formed: H-Cl in hydrogen chloride (Cl) 431.1, C-Cl in O=C(CCl)Oc1cccc(C(=O)OCO)c1 317.8